Calculated conformers of CCO[C@@H]1[C@@H](S)N(C(=O)N[C@]2(N)CCOCN2)C[C@@H]1C(F)(F)F (gas phase, atoms numbered as in the SMILES, hydrogens last, ±0.4 kJ/mol):

conformer,shape,energy above the lowest (kJ/mol)
1,C1-C2-O3-C4 177°; C2-O3-C4-C5 -87°; C4-C5-S6-H31 168°; C5-N7-C8-O9 173°; N7-C8-N10-C11 -168°; N10 on C11 axial; N12 on C11 equatorial; hydrogen bond N12-H···O9 2.23 Å,0.00
2,C1-C2-O3-C4 -176°; C2-O3-C4-C5 -143°; C4-C5-S6-H31 177°; C5-N7-C8-O9 -1°; N7-C8-N10-C11 167°,13.45
3,C1-C2-O3-C4 69°; C2-O3-C4-C5 -103°; C4-C5-S6-H31 175°; C5-N7-C8-O9 3°; N7-C8-N10-C11 -161°; hydrogen bond N12-H···O9 2.12 Å,17.30
4,C1-C2-O3-C4 -174°; C2-O3-C4-C5 -71°; C4-C5-S6-H31 177°; C5-N7-C8-O9 167°; N7-C8-N10-C11 -172°; hydrogen bond N12-H···O9 2.19 Å,20.28
5,C1-C2-O3-C4 -177°; C2-O3-C4-C5 -162°; C4-C5-S6-H31 75°; C5-N7-C8-O9 -160°; N7-C8-N10-C11 172°; hydrogen bond N12-H···O9 2.25 Å,21.41